# Computed reaction energies (isolated molecules, 298.15 K, ±0.8 kcal/mol)

| reaction | type | ΔH (kcal/mol) | Gibbs energy of reaction (kcal/mol) |
| --- | --- | --- | --- |
| NC(=O)C1CCCC(C(F)(F)F)O1 + methane (C) -> CC1CCCC(C(N)=O)O1 + fluoroform (FC(F)F) | exchange of groups with methane | 4.7 | 2.9 |
| NC(=O)C1CCCC(C(F)(F)F)O1 + chlorine (ClCl) -> NC(=O)C1OC(C(F)(F)F)CCC1Cl + hydrogen chloride (Cl) | chlorination of a saturated carbon | -29.3 | -28.5 |
| NC(=O)C1CCCC(C(F)(F)F)O1 + methane (C) -> CC1CCCC(C(F)(F)F)O1 + formamide (NC=O) | exchange of groups with methane | 7.9 | 5.5 |
| NC(=O)C1CCCC(C(F)(F)F)O1 + water (O) -> ammonia (N) + O=C(O)C1CCCC(C(F)(F)F)O1 | hydrolysis of the C(=O)-N bond | 4.9 | 5.1 |
| CC(=O)CNC(=O)Cc1ccccc1 + methylamine (CN) -> CN=C(C)CNC(=O)Cc1ccccc1 + water (O) | imine formation with methylamine | -2.4 | -1.3 |
| CC(=O)CNC(=O)Cc1ccccc1 + water (O) -> CC(O)(O)CNC(=O)Cc1ccccc1 | hydration of the carbonyl group | -8.4 | 4.3 |
| CC(=O)CNC(=O)Cc1ccccc1 + nitric acid (O[N+](=O)[O-]) -> CC(=O)CNC(=O)Cc1ccc([N+](=O)[O-])cc1 + water (O) | nitration of the aromatic ring with nitric acid | -30.9 | -29.6 |
| CC(=O)CNC(=O)Cc1ccccc1 + methane (C) -> CC(=O)CNC(C)=O + toluene (Cc1ccccc1) | exchange of groups with methane | 2.1 | -2.2 |
| OC(=CF)COc1ccccc1 + chlorine (ClCl) -> OC(=CF)COc1ccc(Cl)cc1 + hydrogen chloride (Cl) | chlorination of the aromatic ring | -28.6 | -28.0 |
| OC(=CF)COc1ccccc1 + nitric acid (O[N+](=O)[O-]) -> O=[N+]([O-])c1ccc(OCC(O)=CF)cc1 + water (O) | nitration of the aromatic ring with nitric acid | -31.1 | -29.5 |
| OC(=CF)COc1ccccc1 + bromine (BrBr) -> OC(Br)(COc1ccccc1)C(F)Br | addition of bromine to the C=C bond | -27.7 | -15.4 |
| OC(=CF)COc1ccccc1 + hydrogen chloride (Cl) -> OC(COc1ccccc1)C(F)Cl | addition of hydrogen chloride to the C=C bond | -14.3 | -3.1 |